Isomers (calculated, gas phase, 298.15 K)

C10H15NO3 (±3 kJ/mol)

isomer: ΔH relative to the lowest isomer listed (kJ/mol)
- NCCOCOCOc1ccccc1: 64.4
- OCCCOCOCc1ccncc1: 60.3
- COCOCOCc1ccc(N)cc1: 47.2
- C#CCC[C@H](COC(C)=O)NC(C)=O: 27.0
- C#CC[C@H](C(=O)NCC(=O)O)C(C)C: 0.0

C11H11ClO3 (±1 kJ/mol)

- O=C(/C=C\c1ccc(Cl)cc1)OCCO: 17.8
- O=C(/C=C/c1ccc(Cl)cc1)OCCO: 0.0